Computed forces (±0.009 eV/Å), one bond to hydrogen stretched or pressed. Atoms in the order of the SMILES, hydrogens last

molecule,bond,relaxed length (Å),length (Å),"force on H, away from its neighbour (eV/Å)",energy above the relaxed shape (eV)
CC(C)CC(=O)OC(=O)Cc1ccc(N)cc1,C13–H30,1.08,1.19,-2.74,0.16